Computed positions (Å) and forces (kJ/mol/Å, ±0.9), distorted molecules. Atoms in the order of the SMILES, hydrogens last

## C=CC/C=C/C=C/C=C/N(C)C

Energy above the relaxed shape: 57.8 kJ/mol

atom x y z Fx Fy Fz
C1 -5.095 -3.508 1.933 -84.6 -82.7 -287.0
C2 -3.800 -3.293 1.856 74.8 21.2 -211.7
C3 -3.007 -3.249 0.544 -227.6 132.9 -112.9
C4 -2.454 -1.853 0.239 -107.8 -44.0 35.0
C5 -1.156 -1.586 0.081 -44.2 60.0 15.0
C6 -0.636 -0.260 -0.151 26.6 -115.7 -16.6
C7 0.664 -0.018 -0.340 158.3 -158.9 20.0
C8 1.225 1.251 -0.607 215.4 115.3 -55.4
C9 2.593 1.416 -0.832 -211.6 140.6 43.3
N10 3.240 2.605 -1.145 -57.9 32.2 -22.7
C11 2.458 3.856 -1.141 -135.1 -260.7 -78.0
C12 4.567 2.782 -0.605 7.2 -21.3 -100.3
H13 -5.601 -3.543 2.831 -91.8 10.5 167.8
H14 -5.710 -3.768 1.002 99.2 42.9 134.6
H15 -3.238 -3.016 2.694 65.0 17.6 130.8
H16 -3.719 -3.522 -0.319 83.4 24.1 118.6
H17 -2.223 -3.950 0.514 103.7 -90.1 18.2
H18 -3.204 -1.039 0.165 50.8 -50.1 8.9
H19 -0.457 -2.386 0.148 53.9 -51.9 6.1
H20 -1.326 0.529 -0.254 -77.0 87.3 -0.6
H21 1.419 -0.877 -0.264 -118.8 108.1 -11.1
H22 0.564 2.114 -0.654 10.0 -12.4 -3.0
H23 3.254 0.602 -0.716 53.3 -88.5 2.5
H24 1.576 3.712 -1.818 75.7 21.6 44.9
H25 3.056 4.632 -1.511 76.3 110.0 -28.5
H26 2.062 4.023 -0.160 -12.1 50.4 71.7
H27 4.553 3.033 0.428 1.4 37.2 100.9
H28 5.124 1.871 -0.722 21.7 -48.3 -0.5
H29 5.101 3.541 -1.176 -8.1 12.7 9.8

## CN(C)COCc1ccc(Cl)cc1

Energy above the relaxed shape: 34.8 kJ/mol

atom x y z Fx Fy Fz
C1 -2.687 0.135 0.685 170.3 6.6 142.9
N2 -2.432 0.784 -0.572 19.6 11.7 55.2
C3 -3.304 0.254 -1.569 -9.4 41.4 -139.6
C4 -1.060 0.760 -0.921 0.0 24.9 -168.0
O5 -0.593 -0.577 -1.179 -6.3 14.0 -28.1
C6 0.799 -0.631 -1.469 -76.6 0.3 142.7
C7 1.580 -0.409 -0.206 137.8 57.2 45.3
C8 2.744 0.395 -0.204 -32.7 -39.4 4.7
C9 3.519 0.569 0.946 -117.5 -39.8 48.5
C10 3.083 -0.033 2.137 -68.5 -100.7 -72.9
Cl11 4.041 0.137 3.548 18.1 13.0 39.6
C12 1.939 -0.894 2.183 156.0 211.4 -165.2
C13 1.212 -1.010 0.991 -149.5 -162.2 106.8
H14 -2.485 -0.943 0.658 -21.0 -4.6 -11.4
H15 -1.973 0.541 1.460 -74.5 -26.3 -69.2
H16 -3.684 0.309 1.036 -56.5 12.0 1.0
H17 -3.210 -0.821 -1.701 14.7 -21.2 -16.7
H18 -3.119 0.783 -2.525 2.1 -46.1 32.6
H19 -4.331 0.461 -1.324 -41.7 12.1 32.1
H20 -0.943 1.343 -1.887 2.4 -41.6 94.9
H21 -0.471 1.212 -0.135 16.5 13.2 24.3
H22 1.106 0.110 -2.180 0.9 37.0 -71.7
H23 0.974 -1.628 -1.830 11.0 -32.8 -36.7
H24 3.049 0.867 -1.130 1.8 3.4 4.2
H25 4.380 1.205 0.978 29.7 12.7 -14.8
H26 1.704 -1.329 3.117 -48.2 -53.0 52.5
H27 0.285 -1.671 1.042 121.9 96.8 -32.7

## C=C/C=C(/C(=O)CO)c1cccs1

Energy above the relaxed shape: 698.8 kJ/mol

atom x y z Fx Fy Fz
C1 -0.874 3.407 1.731 290.1 -716.0 128.7
C2 -0.585 2.265 0.957 -131.2 382.4 335.1
C3 0.018 1.165 1.486 173.3 -490.6 -348.6
C4 0.241 -0.054 0.607 -107.0 365.6 878.0
C5 0.625 -1.217 1.640 193.9 273.6 -681.9
O6 1.165 -1.079 2.716 -115.0 -102.2 -43.0
C7 0.969 -2.364 0.527 -319.5 345.5 -126.0
O8 1.433 -3.237 1.262 603.0 -812.1 808.3
C9 -0.272 -0.170 -0.677 75.9 8.3 -365.6
C10 0.458 0.070 -1.861 -238.2 -68.9 -159.3
C11 -0.232 -0.149 -3.158 -569.6 -470.0 1518.2
C12 -1.599 -0.672 -2.648 360.1 199.8 -900.9
S13 -1.831 -0.583 -1.130 -181.9 -82.2 532.3
H14 -0.545 3.267 2.745 -0.7 93.5 37.0
H15 -1.049 4.224 1.259 -183.1 512.8 -220.5
H16 -1.125 2.218 0.101 -66.3 -28.9 -304.3
H17 0.576 1.112 2.400 -29.7 21.8 58.3
H18 0.047 -2.849 0.154 -34.1 117.3 -69.6
H19 1.650 -2.166 -0.395 -102.2 99.7 138.0
H20 1.778 -2.990 2.250 -121.9 -9.6 -358.3
H21 1.408 0.461 -1.779 195.2 58.5 4.0
H22 0.070 0.191 -3.934 311.9 328.6 -951.3
H23 -2.361 -0.757 -3.435 -2.6 -27.0 91.6

## N#CCc1cc(C(N)=O)[nH]n1

Energy above the relaxed shape: 702.5 kJ/mol

atom x y z Fx Fy Fz
N1 -3.837 0.630 -0.017 358.7 -190.6 -498.0
C2 -3.099 0.296 -0.947 -555.1 298.3 773.6
C3 -2.072 0.057 -1.809 552.2 158.2 -54.4
C4 -0.548 -0.247 -1.167 -424.4 364.4 310.0
C5 -0.325 0.117 0.271 182.3 -63.1 -17.4
C6 1.097 -0.011 0.363 -205.1 -98.9 -413.7
C7 2.160 -0.085 1.324 -2231.3 664.1 803.4
N8 1.609 0.200 2.626 123.9 15.4 59.9
O9 3.134 -0.375 1.127 2256.9 -625.9 -446.0
N10 1.597 -0.417 -0.891 -2887.4 165.2 1048.6
N11 0.487 -0.401 -1.882 342.8 -97.5 109.6
H12 -2.016 0.743 -2.653 18.8 32.3 31.8
H13 -2.169 -0.824 -2.212 -116.2 -468.0 -251.4
H14 -1.045 0.398 1.134 122.0 -65.4 -195.5
H15 2.329 0.273 3.395 -170.1 -10.6 -113.0
H16 0.599 0.384 2.780 156.8 -14.4 -7.9
H17 2.270 -0.436 -1.227 2475.1 -63.7 -1139.4

## CC(=O)C[C@@H]1C(=O)N[C@@H]1C(C)C

Energy above the relaxed shape: 561.4 kJ/mol

atom x y z Fx Fy Fz
C1 -2.941 -1.383 -1.463 -62.4 -103.7 108.1
C2 -2.180 -0.206 -1.025 -982.2 202.1 612.0
O3 -2.872 0.556 -0.155 355.7 -249.4 -357.5
C4 -0.917 -0.015 -1.388 479.5 592.5 -182.9
C5 -0.233 1.262 -0.715 637.8 -486.0 -124.9
C6 1.121 1.652 -1.488 -53.4 295.4 -825.9
O7 1.345 2.146 -2.834 -114.8 -294.3 757.8
N8 1.948 1.527 -0.471 -976.6 -347.5 -115.0
C9 0.932 1.120 0.473 -164.0 -265.5 -157.4
C10 1.124 -0.318 0.994 -33.6 -52.7 -221.0
C11 2.404 -0.344 1.796 -260.0 -137.9 379.4
C12 -0.101 -0.651 1.746 364.7 -178.7 749.4
H13 -2.360 -2.250 -1.037 -87.5 41.8 -27.0
H14 -4.005 -1.298 -1.031 175.2 -41.0 -91.2
H15 -2.880 -1.505 -2.528 -32.4 -11.8 -60.7
H16 -0.345 -0.857 -1.409 168.8 -224.3 36.3
H17 -0.924 0.265 -2.472 -7.2 -8.9 39.2
H18 -0.702 2.120 -0.628 -306.3 348.8 45.4
H19 2.738 1.843 -0.350 970.5 380.3 133.6
H20 0.690 1.784 1.243 8.9 105.6 130.0
H21 1.105 -1.113 0.075 68.0 194.0 177.3
H22 2.346 0.464 2.593 2.2 -68.0 -89.1
H23 2.452 -1.325 2.453 42.5 166.2 -168.1
H24 3.181 -0.124 1.175 244.6 -0.3 -126.6
H25 0.035 -1.761 2.315 -37.2 260.8 -163.9
H26 -0.941 -0.678 1.224 -361.6 24.0 -195.0
H27 -0.139 0.055 2.762 -39.3 -141.6 -262.3

## CC(=O)C[C@@H]1CC[C@@H](C(C)C)C1

Energy above the relaxed shape: 24.4 kJ/mol

atom x y z Fx Fy Fz
C1 2.290 -3.391 -2.784 -47.1 589.5 -2.3
C2 1.603 -2.896 -1.495 27.9 -95.2 -44.6
O3 1.140 -3.716 -0.733 -14.7 10.6 25.6
C4 1.548 -1.409 -1.215 12.9 -4.1 -19.9
C5 0.641 -1.016 -0.066 -4.1 -6.3 0.8
C6 -0.846 -1.290 -0.318 0.8 1.8 0.7
C7 -1.546 -0.320 0.625 -1.4 0.4 -1.7
C8 -0.748 0.976 0.451 -0.8 0.8 1.5
C9 -0.924 2.003 1.566 0.3 0.8 -2.4
C10 -0.116 3.264 1.279 -0.7 2.2 -0.5
C11 -2.391 2.360 1.774 -1.5 -0.3 2.3
C12 0.708 0.493 0.269 1.0 -0.3 0.2
H13 3.252 -2.819 -2.869 -56.3 -77.4 0.8
H14 1.677 -2.972 -3.626 44.3 -65.5 51.4
H15 2.395 -4.382 -2.816 35.5 -354.2 -7.8
H16 1.251 -0.893 -2.133 -0.6 1.9 -1.9
H17 2.579 -1.091 -1.022 -1.0 -0.3 -0.3
H18 0.937 -1.595 0.811 0.4 1.1 -0.8
H19 -1.108 -2.333 -0.158 0.3 -1.0 -0.4
H20 -1.098 -1.034 -1.353 0.4 -0.1 -0.2
H21 -2.607 -0.200 0.409 1.7 -0.4 0.4
H22 -1.453 -0.674 1.656 0.1 -0.2 0.7
H23 -1.079 1.444 -0.484 -0.2 0.4 -0.4
H24 -0.544 1.551 2.489 0.5 -1.3 1.6
H25 -0.467 3.733 0.356 0.4 -0.2 0.9
H26 -0.225 3.991 2.084 0.1 -1.4 -0.9
H27 0.946 3.049 1.162 0.3 -0.7 0.2
H28 -2.980 1.494 2.073 0.6 0.9 -0.4
H29 -2.820 2.757 0.852 0.3 0.4 -0.9
H30 -2.498 3.124 2.545 0.0 -1.5 -0.9
H31 1.278 0.656 1.187 0.3 -0.4 -1.0
H32 1.215 1.052 -0.519 -0.1 -0.1 0.0

## C/C(C=O)=C/P(C)C

Energy above the relaxed shape: 359.2 kJ/mol

atom x y z Fx Fy Fz
C1 -1.561 -0.828 2.147 388.0 -329.3 200.4
C2 -0.873 -0.942 0.893 -76.1 -68.3 -158.6
C3 -1.225 -2.045 0.030 156.0 95.0 -238.0
O4 -2.031 -2.817 0.353 -359.2 -360.3 186.2
C5 -0.131 -0.020 0.330 117.0 325.5 291.2
P6 0.540 -0.027 -1.257 358.6 173.5 -136.5
C7 2.413 0.412 -0.656 -370.9 782.4 -661.3
C8 0.216 1.736 -1.719 -236.0 175.9 26.0
H9 -2.536 -0.888 2.259 -469.7 -38.7 -76.3
H10 -1.243 -1.657 2.874 -4.1 91.0 -94.8
H11 -1.287 0.035 2.577 108.4 307.3 167.0
H12 -0.877 -2.194 -1.019 72.6 81.1 50.7
H13 0.163 0.872 1.015 -59.9 -113.9 -120.1
H14 2.838 -0.375 -0.474 443.9 -804.4 295.3
H15 2.513 1.298 -0.007 -7.7 -66.8 -29.4
H16 3.153 0.639 -1.871 -232.6 -16.2 330.9
H17 0.355 2.589 -0.963 33.6 -151.4 -49.8
H18 0.726 2.076 -2.636 -17.0 -53.9 30.6
H19 -0.923 1.839 -1.894 155.2 -28.6 -13.3